Conformers (computed, isolated molecules, atoms numbered as in the SMILES, hydrogens last, ±0.4 kJ/mol)

C=C(C)C/N=C(/CCC(C)=O)OC

conformer,shape,ΔE (kJ/mol)
1,C1-C2-C4-N5 116°; C2-C4-N5-C6 158°; N5-C6-C7-C8 -2°; C6-C7-C8-C9 65°; C7-C8-C9-C10 -145°,0.00
2,C1-C2-C4-N5 121°; C2-C4-N5-C6 179°; N5-C6-C7-C8 -4°; C6-C7-C8-C9 -67°; C7-C8-C9-C10 144°,0.75
3,C1-C2-C4-N5 6°; C2-C4-N5-C6 -175°; N5-C6-C7-C8 9°; C6-C7-C8-C9 67°; C7-C8-C9-C10 -149°,0.88
4,C1-C2-C4-N5 -119°; C2-C4-N5-C6 -102°; N5-C6-C7-C8 3°; C6-C7-C8-C9 67°; C7-C8-C9-C10 -146°,3.64
5,C1-C2-C4-N5 -123°; C2-C4-N5-C6 173°; N5-C6-C7-C8 -1°; C6-C7-C8-C9 177°; C7-C8-C9-C10 178°,7.15

C=C(C)C/N=C(\CCC(C)=O)OC

conformer,shape,ΔE (kJ/mol)
1,C1-C2-C4-N5 1°; C2-C4-N5-C6 84°; N5-C6-C7-C8 -117°; C6-C7-C8-C9 179°; C7-C8-C9-C10 177°,0.00
2,C1-C2-C4-N5 120°; C2-C4-N5-C6 -136°; N5-C6-C7-C8 104°; C6-C7-C8-C9 -67°; C7-C8-C9-C10 108°,1.19
3,C1-C2-C4-N5 126°; C2-C4-N5-C6 -166°; N5-C6-C7-C8 98°; C6-C7-C8-C9 179°; C7-C8-C9-C10 -176°,4.26
4,C1-C2-C4-N5 -124°; C2-C4-N5-C6 94°; N5-C6-C7-C8 -168°; C6-C7-C8-C9 180°; C7-C8-C9-C10 -179°,4.42
5,C1-C2-C4-N5 124°; C2-C4-N5-C6 177°; N5-C6-C7-C8 -98°; C6-C7-C8-C9 -177°; C7-C8-C9-C10 -175°,5.35

O=C(O)N(c1ccncc1)[N+](=O)[O-]

conformer,shape,ΔE (kJ/mol)
1,O1-C2-O3-H14 180°; O1-C2-N4-C5 -1°; C2-N4-C5-C6 99°; C2-N4-N11-O12 -2°; hydrogen bond O3-H···O12 1.66 Å,0.00
2,O1-C2-O3-H14 1°; O1-C2-N4-C5 -149°; C2-N4-C5-C6 -127°; C2-N4-N11-O12 -144°,15.38
3,O1-C2-O3-H14 3°; O1-C2-N4-C5 18°; C2-N4-C5-C6 45°; C2-N4-N11-O12 41°,16.00
4,O1-C2-O3-H14 173°; O1-C2-N4-C5 130°; C2-N4-C5-C6 -35°; C2-N4-N11-O12 137°,31.95